## Enthalpies of isomers of C12H11ClO2, computed (isolated molecules, 298.15 K, ±0.2 kcal/mol)

isomer	relative enthalpy (kcal/mol)
C=C/C(O)=C/C(=O)Cc1ccc(Cl)cc1	0.0
C=C/C(O)=C\C(=O)Cc1ccc(Cl)cc1	10.2